Conformers, computed (gas phase, atoms numbered as in the SMILES, hydrogens last, from a machine-learned potential, ±0.1 kcal/mol)

C[C@H]1CCC[C@H](/C=N\O)CC[C@H]1CCCc1ccns1:

| conformer | shape | ΔE (kcal/mol) |
| --- | --- | --- |
| 1 | C5-C6-C7-N8 111°; C7-N8-O9-H33 180°; C11-C12-C13-C14 -56°; C12-C13-C14-C15 -60°; C13-C14-C15-C16 -178° | 0.00 |
| 2 | C5-C6-C7-N8 155°; C7-N8-O9-H33 -178°; C11-C12-C13-C14 -54°; C12-C13-C14-C15 -58°; C13-C14-C15-C16 -57° | 0.53 |
| 3 | C5-C6-C7-N8 86°; C7-N8-O9-H33 179°; C11-C12-C13-C14 -69°; C12-C13-C14-C15 -58°; C13-C14-C15-C16 -54° | 0.57 |
| 4 | C5-C6-C7-N8 156°; C7-N8-O9-H33 -178°; C11-C12-C13-C14 -177°; C12-C13-C14-C15 58°; C13-C14-C15-C16 175° | 1.17 |
| 5 | C5-C6-C7-N8 154°; C7-N8-O9-H33 -178°; C11-C12-C13-C14 -56°; C12-C13-C14-C15 -173°; C13-C14-C15-C16 -180° | 1.22 |

C[C@H]1CCC[C@@H](/C=N/O)COC1:

| conformer | shape | ΔE (kcal/mol) |
| --- | --- | --- |
| 1 | C5-C6-C7-N8 -109°; C7-N8-O9-H25 180° | 0.00 |
| 2 | C5-C6-C7-N8 -14°; C7-N8-O9-H25 -178° | 0.40 |
| 3 | C5-C6-C7-N8 -121°; C7-N8-O9-H25 -179° | 1.10 |
| 4 | C5-C6-C7-N8 11°; C7-N8-O9-H25 180° | 1.19 |

C[C@H]1CCC[C@@](C=O)(CO)[C@@H]1NN:

| conformer | shape | ΔE (kcal/mol) |
| --- | --- | --- |
| 1 | C5-C6-C7-O8 24°; C5-C6-C9-O10 70°; C6-C9-O10-H27 79°; C6-C11-N12-N13 92°; C11-N12-N13-H30 -155°; C1 on C2 equatorial; C7 on C6 axial; C9 on C6 equatorial; N12 on C11 equatorial | 0.00 |
| 2 | C5-C6-C7-O8 109°; C5-C6-C9-O10 -53°; C6-C9-O10-H27 -66°; C6-C11-N12-N13 -56°; C11-N12-N13-H30 -142°; C1 on C2 equatorial; C7 on C6 axial; C9 on C6 equatorial; N12 on C11 equatorial; hydrogen bond O10-H···O8 2.09 Å | 1.26 |
| 3 | C5-C6-C7-O8 -110°; C5-C6-C9-O10 71°; C6-C9-O10-H27 78°; C6-C11-N12-N13 101°; C11-N12-N13-H30 -158°; C1 on C2 equatorial; C7 on C6 axial; C9 on C6 equatorial; N12 on C11 equatorial | 1.29 |
| 4 | C5-C6-C7-O8 112°; C5-C6-C9-O10 -168°; C6-C9-O10-H27 66°; C6-C11-N12-N13 92°; C11-N12-N13-H30 150°; C1 on C2 equatorial; C7 on C6 axial; C9 on C6 equatorial; N12 on C11 equatorial; hydrogen bond O10-H···O8 2.04 Å; hydrogen bond N13-H···O10 2.11 Å | 2.40 |
| 5 | C5-C6-C7-O8 -40°; C5-C6-C9-O10 -56°; C6-C9-O10-H27 -170°; C6-C11-N12-N13 -69°; C11-N12-N13-H30 161°; C1 on C2 equatorial; C7 on C6 axial; C9 on C6 equatorial; N12 on C11 equatorial | 3.26 |

C[C@H]1CCC[C@@H](C[C@H]2NCS[C@H]3NC[C@@H](C#N)[C@@H]23)N1:

| conformer | shape | ΔE (kcal/mol) |
| --- | --- | --- |
| 1 | C5-C6-C7-C8 -176°; C6-C7-C8-N9 -58°; C1 on C2 equatorial; C7 on C6 equatorial; C7 on C8 equatorial; N13 on C12 equatorial; C15 on C18 axial; hydrogen bond N19-H···N9 2.24 Å | 0.00 |
| 2 | C5-C6-C7-C8 171°; C6-C7-C8-N9 49° | 5.20 |
| 3 | C5-C6-C7-C8 -154°; C6-C7-C8-N9 -180° | 6.20 |
| 4 | C5-C6-C7-C8 173°; C6-C7-C8-N9 47° | 6.89 |
| 5 | C5-C6-C7-C8 172°; C6-C7-C8-N9 49° | 6.89 |

C[C@H]1CCC[C@H](CCC(=O)[C@H]2C[C@H](B(O)O)SO2)O1:

| conformer | shape | ΔE (kcal/mol) |
| --- | --- | --- |
| 1 | C5-C6-C7-C8 -169°; C6-C7-C8-C9 -62°; C7-C8-C9-O10 -18°; C8-C9-C11-C12 -112°; C12-C13-B14-O15 -77°; C1 on C2 equatorial; C7 on C6 axial | 0.00 |
| 2 | C5-C6-C7-C8 -179°; C6-C7-C8-C9 -68°; C7-C8-C9-O10 -16°; C8-C9-C11-C12 -82°; C12-C13-B14-O15 -78°; C1 on C2 axial; C7 on C6 equatorial | 3.43 |
| 3 | C5-C6-C7-C8 -178°; C6-C7-C8-C9 77°; C7-C8-C9-O10 62°; C8-C9-C11-C12 -131°; C12-C13-B14-O15 -3°; C1 on C2 axial; C7 on C6 equatorial | 3.59 |
| 4 | C5-C6-C7-C8 161°; C6-C7-C8-C9 50°; C7-C8-C9-O10 -89°; C8-C9-C11-C12 -114°; C12-C13-B14-O15 169°; C1 on C2 axial; C7 on C6 equatorial | 6.19 |

C[C@H]1CCC[C@H](CCC(=O)[C@@H]2C[C@H](B(O)O)SO2)O1:

| conformer | shape | ΔE (kcal/mol) |
| --- | --- | --- |
| 1 | C5-C6-C7-C8 179°; C6-C7-C8-C9 -64°; C7-C8-C9-O10 -57°; C8-C9-C11-C12 125°; C12-C13-B14-O15 -22°; C1 on C2 axial; C7 on C6 equatorial | 0.00 |
| 2 | C5-C6-C7-C8 179°; C6-C7-C8-C9 -178°; C7-C8-C9-O10 -98°; C8-C9-C11-C12 109°; C12-C13-B14-O15 87°; C1 on C2 axial; C7 on C6 equatorial | 0.21 |
| 3 | C5-C6-C7-C8 -178°; C6-C7-C8-C9 -66°; C7-C8-C9-O10 -22°; C8-C9-C11-C12 -83°; C12-C13-B14-O15 -16°; C1 on C2 axial; C7 on C6 equatorial | 2.03 |